A relaxed molecule: calculated positions (Å); atoms in the order of the SMILES, hydrogens last

C=CO[C@@H](C)/C=C/NC(C)=O

C4 [C@@H]: H15, C5, C6 clockwise seen from O3
C6=C7 E: C4 and N8 on opposite sides

{"atoms": ["C", "C", "O", "C", "C", "C", "C", "N", "C", "C", "O", "H", "H", "H", "H", "H", "H", "H", "H", "H", "H", "H", "H", "H"],
 "positions": [[-1.323, -3.558, 1.304], [-1.013, -2.572, 0.466], [-1.961, -1.785, -0.104], [-1.454, -0.74, -0.948], [-2.659, -0.179, -1.672], [-0.735, 0.292, -0.143], [0.557, 0.566, -0.328], [1.271, 1.52, 0.39], [2.606, 1.758, 0.165], [3.21, 2.849, 1.01], [3.238, 1.15, -0.673], [-2.347, -3.766, 1.573], [-0.535, -4.166, 1.717], [0.012, -2.348, 0.193], [-0.758, -1.181, -1.669], [-2.348, 0.593, -2.372], [-3.173, -0.97, -2.214], [-3.352, 0.256, -0.953], [-1.316, 0.808, 0.615], [1.16, 0.06, -1.07], [0.801, 2.041, 1.108], [3.231, 3.768, 0.428], [4.232, 2.576, 1.249], [2.654, 3.029, 1.928]]}